Proton affinities of OCCC1C=COC=C1 (calculated, isolated molecules, 298.15 K, ±2 kJ/mol):

ion formed: atom, proton affinity (kJ/mol)
- [OH2+]CCC1C=COC=C1: O, 833